# Computed isomers (isolated molecules, 298.15 K)

## C15H22OSi (±3 kJ/mol)

| isomer | enthalpy above the lowest of these (kJ/mol) |
| --- | --- |
| C[Si](C)(C)[C@@H]1C=CCC[C@@H]1Oc1ccccc1 | 0.0 |
| C[Si](C)(C)[C@@H]1CCC=C[C@@H]1Oc1ccccc1 | 8.1 |
| C=C(CO/C=C\[Si](C)(C)C)c1ccc(C)cc1 | 64.9 |
| C=C(CO/C=C\c1ccc(C)cc1)[Si](C)(C)C | 69.7 |
| C=C[C@@H](O/C=C\c1ccc(C)cc1)[Si](C)(C)C | 79.8 |
| COc1ccc(/C(=C\[Si](C)(C)C)C2CC2)cc1 | 112.3 |

## C14H22N6O2S (±1.4 kJ/mol)

| isomer | enthalpy above the lowest of these (kJ/mol) |
| --- | --- |
| CN(C)/C(=N/c1snnc1C(=O)O)[C@@H]1CCC[C@@H]2NCNC[C@H]21 | 0.0 |
| CN(C)/C(=N/c1snnc1C(=O)O)[C@@H]1CCC[C@H]2NCNC[C@H]21 | 4.7 |
| CN(C)/C(=N\c1snnc1C(=O)O)[C@@H]1CCC[C@@H]2NCNC[C@@H]21 | 10.7 |
| CN(C)/C(=N/c1snnc1C(=O)O)[C@@H]1CCC[C@H]2NCNC[C@@H]21 | 34.5 |